Vibrations, calculated (isolated molecules, harmonic):

**O=C(O)[C@H](CCO)NOC(F)(F)F, C5H8F3NO4**

Vibrational wavenumbers, cm⁻¹: 35, 40, 47, 76, 76, 150, 196, 230, 253, 291, 294, 359, 400, 436, 467, 516, 566, 590, 614, 645, 681, 747, 765, 842, 873, 894, 937, 958, 1016, 1082, 1099, 1133, 1173, 1218, 1229, 1244, 1254, 1269, 1298, 1313, 1342, 1359, 1395, 1413, 1458, 1474, 1520, 1539, 1841, 3042, 3061, 3074, 3096, 3120, 3485, 3634, 3862
Zero-point energy: 401 kJ/mol
Entropy at 298.15 K (vibrations below 60 cm^-1 counted as 60): 478.6 J/(mol K)
Rotational constants (GHz): 1.249, 0.475, 0.409

**O=C(O)[C@H](CCO)Nc1ccccc1, C10H13NO3**

Vibrational wavenumbers, cm⁻¹: 39, 49, 64, 78, 116, 144, 188, 215, 267, 305, 314, 340, 365, 414, 471, 516, 572, 594, 626, 658, 705, 724, 742, 776, 803, 834, 856, 881, 891, 904, 961, 979, 997, 1006, 1015, 1051, 1100, 1108, 1127, 1149, 1173, 1205, 1213, 1235, 1259, 1283, 1312, 1314, 1338, 1360, 1375, 1399, 1407, 1456, 1475, 1478, 1528, 1538, 1555, 1646, 1657, 1839, 3020, 3025, 3048, 3070, 3112, 3171, 3185, 3193, 3201, 3212, 3545, 3581, 3858
Zero-point energy: 587 kJ/mol
Entropy at 298.15 K (vibrations below 60 cm^-1 counted as 60): 481.2 J/(mol K)
Rotational constants (GHz): 0.936, 0.488, 0.359

**O=C(O)[C@H](CCl)NB(O)O, C3H7BClNO4**

Vibrational wavenumbers, cm⁻¹: 41, 64, 77, 98, 127, 193, 240, 323, 354, 370, 469, 489, 501, 527, 551, 605, 634, 663, 710, 770, 854, 918, 948, 1007, 1032, 1042, 1165, 1182, 1235, 1278, 1300, 1338, 1370, 1424, 1448, 1485, 1556, 1825, 3042, 3108, 3177, 3625, 3776, 3888, 3906
Zero-point energy: 327 kJ/mol
Entropy at 298.15 K (vibrations below 60 cm^-1 counted as 60): 437.2 J/(mol K)
Rotational constants (GHz): 1.466, 0.734, 0.620

**O=C(O)[C@H](CF)NC(F)(F)F, C4H5F4NO2**

Vibrational wavenumbers, cm⁻¹: 36, 58, 70, 90, 146, 188, 249, 293, 340, 411, 453, 506, 582, 601, 631, 658, 677, 778, 784, 848, 911, 1064, 1087, 1132, 1150, 1165, 1188, 1245, 1268, 1315, 1337, 1353, 1411, 1441, 1518, 1540, 1816, 3070, 3123, 3144, 3527, 3759
Zero-point energy: 281 kJ/mol
Entropy at 298.15 K (vibrations below 60 cm^-1 counted as 60): 433.4 J/(mol K)
Rotational constants (GHz): 1.711, 0.717, 0.618

**O=C(O)[C@H](CF)Nc1ccco1, C7H8FNO3**

Vibrational wavenumbers, cm⁻¹: 28, 45, 64, 82, 108, 190, 222, 297, 328, 414, 495, 507, 594, 605, 640, 664, 708, 727, 769, 783, 795, 869, 888, 898, 933, 968, 1028, 1060, 1100, 1113, 1148, 1181, 1199, 1254, 1271, 1299, 1309, 1333, 1387, 1416, 1434, 1495, 1508, 1570, 1666, 1830, 3082, 3097, 3149, 3261, 3274, 3298, 3569, 3769
Zero-point energy: 399 kJ/mol
Entropy at 298.15 K (vibrations below 60 cm^-1 counted as 60): 443.0 J/(mol K)
Rotational constants (GHz): 1.734, 0.573, 0.527

**O=C(O)[C@H](Cl)NB(O)O, C2H5BClNO4**

Vibrational wavenumbers, cm⁻¹: 50, 70, 77, 132, 179, 272, 337, 350, 408, 480, 508, 546, 563, 583, 650, 656, 680, 804, 892, 939, 1002, 1031, 1171, 1198, 1276, 1294, 1372, 1440, 1456, 1561, 1823, 3169, 3607, 3770, 3892, 3905
Zero-point energy: 252 kJ/mol
Entropy at 298.15 K (vibrations below 60 cm^-1 counted as 60): 412.2 J/(mol K)
Rotational constants (GHz): 2.050, 0.831, 0.710